Bond dissociation enthalpy by substituent (computed, gas phase, 298.15 K, ±0.02 eV):

| substituent | molecule | product | bond dissociation enthalpy (eV) |
| --- | --- | --- | --- |
| H | C=CCOC(=O)CCC | [CH]=CCOC(=O)CCC + [H] | 4.824 |
| trifluoromethyl | C=CC(OC(=O)CCC)C(F)(F)F | [CH]=CC(OC(=O)CCC)C(F)(F)F + [H] | 4.872 |
| cyclobutyl | C=CC(OC(=O)CCC)C1CCC1 | [CH]=CC(OC(=O)CCC)C1CCC1 + [H] | 4.842 |
| acetyl | C=CC(OC(=O)CCC)C(C)=O | [CH]=CC(OC(=O)CCC)C(C)=O + [H] | 4.834 |
| ethyl | C=CC(CC)OC(=O)CCC | [CH]=CC(CC)OC(=O)CCC + [H] | 4.833 |
| hydroxymethyl | C=CC(CO)OC(=O)CCC | [CH]=CC(CO)OC(=O)CCC + [H] | 4.864 |
| methoxymethyl | C=CC(COC)OC(=O)CCC | [CH]=CC(COC)OC(=O)CCC + [H] | 4.834 |

| substituent | molecule | product | bond dissociation enthalpy (eV) |
| --- | --- | --- | --- |
| chloromethyl | OCc1cccc(CCl)c1 | OCc1cc[c]c(CCl)c1 + [H] | 4.917 |
| methylsulfonyl | CS(=O)(=O)c1cccc(CO)c1 | CS(=O)(=O)c1[c]ccc(CO)c1 + [H] | 4.977 |
| trifluoromethyl | OCc1cccc(C(F)(F)F)c1 | OCc1cc[c]c(C(F)(F)F)c1 + [H] | 4.963 |
| dimethylamino | CN(C)c1cccc(CO)c1 | CN(C)c1[c]ccc(CO)c1 + [H] | 4.829 |
| 2-hydroxyethyl | OCCc1cccc(CO)c1 | OCCc1[c]ccc(CO)c1 + [H] | 4.898 |
| chloro | OCc1cccc(Cl)c1 | OCc1cc[c]c(Cl)c1 + [H] | 4.974 |
| methoxy | COc1cccc(CO)c1 | COc1[c]ccc(CO)c1 + [H] | 4.905 |
| phenyl | OCc1cccc(-c2ccccc2)c1 | OCc1cc[c]c(-c2ccccc2)c1 + [H] | 4.888 |